## Computed isomers of C5H13NSi (gas phase, 298.15 K, ±0.17 kcal/mol)

| isomer | enthalpy above the lowest of these (kcal/mol) |
| --- | --- |
| C/C([SiH3])=C\N(C)C | 0.0 |
| C/C([SiH3])=C/N(C)C | 1.2 |